Conformers, computed (isolated molecules, atoms numbered as in the SMILES, hydrogens last, ±0.4 kJ/mol):

O=S(=O)(c1ccnnc1)[C@]12CC[C@H]1CNC[C@@H](CCO)[C@@H]2/C=N/O

conformer: shape | ΔE (kJ/mol)
1: O1-S2-C4-C5 -14°; O1-S2-C10-C11 -93°; C16-C17-C18-C19 -144°; C17-C18-C19-O20 59°; C18-C19-O20-H43 -180° | 0.0
2: O1-S2-C4-C5 -10°; O1-S2-C10-C11 -91°; C16-C17-C18-C19 -54°; C17-C18-C19-O20 -167°; C18-C19-O20-H43 -61° | 10.2
3: O1-S2-C4-C5 162°; O1-S2-C10-C11 87°; C16-C17-C18-C19 -55°; C17-C18-C19-O20 -174°; C18-C19-O20-H43 61° | 11.5
4: O1-S2-C4-C5 126°; O1-S2-C10-C11 43°; C16-C17-C18-C19 -51°; C17-C18-C19-O20 -56°; C18-C19-O20-H43 -177° | 14.5
5: O1-S2-C4-C5 139°; O1-S2-C10-C11 34°; C16-C17-C18-C19 -65°; C17-C18-C19-O20 -172°; C18-C19-O20-H43 -176° | 18.2

O=S(=O)(c1ccnnc1)[C@H]1CN1

1: O1-S2-C4-C5 150°; O1-S2-C10-C11 -40° | 0.0
2: O1-S2-C4-C5 -18°; O1-S2-C10-C11 -40° | 0.0
3: O1-S2-C4-C5 -23°; O1-S2-C10-C11 -171° | 0.8
4: O1-S2-C4-C5 145°; O1-S2-C10-C11 -172° | 1.7
5: O1-S2-C4-C5 143°; O1-S2-C10-C11 -19° | 1.7

O=S(=O)(c1ccnnc1)c1ccnc(S(=O)(=O)c2conn2)c1

1: O1-S2-C4-C5 20°; O1-S2-C10-C11 151°; N13-C14-S15-O16 170°; C14-S15-C18-C19 -110° | 0.0
2: O1-S2-C4-C5 -154°; O1-S2-C10-C11 -15°; N13-C14-S15-O16 171°; C14-S15-C18-C19 -108° | 0.6
3: O1-S2-C4-C5 18°; O1-S2-C10-C11 -19°; N13-C14-S15-O16 169°; C14-S15-C18-C19 -111° | 2.5
4: O1-S2-C4-C5 25°; O1-S2-C10-C11 -8°; N13-C14-S15-O16 59°; C14-S15-C18-C19 112° | 2.5

O=S(=O)(c1ccnnn1)[C@H]1CCC[C@H](SCc2ccc[nH]2)C1

1: O1-S2-C4-C5 120°; O1-S2-C10-C11 31°; C13-C14-S15-C16 153°; C14-S15-C16-C17 57°; S15-C16-C17-C18 -122°; S2 on C10 equatorial; S15 on C14 axial | 0.0
2: O1-S2-C4-C5 -23°; O1-S2-C10-C11 -49°; C13-C14-S15-C16 67°; C14-S15-C16-C17 53°; S15-C16-C17-C18 -127°; S2 on C10 equatorial; S15 on C14 axial | 5.2
3: O1-S2-C4-C5 -110°; O1-S2-C10-C11 -169°; C13-C14-S15-C16 149°; C14-S15-C16-C17 56°; S15-C16-C17-C18 -118°; S2 on C10 equatorial; S15 on C14 axial | 5.8
4: O1-S2-C4-C5 7°; O1-S2-C10-C11 -173°; C13-C14-S15-C16 65°; C14-S15-C16-C17 54°; S15-C16-C17-C18 -131°; S2 on C10 equatorial; S15 on C14 axial | 11.3
5: O1-S2-C4-C5 -19°; O1-S2-C10-C11 -49°; C13-C14-S15-C16 -79°; C14-S15-C16-C17 60°; S15-C16-C17-C18 -126°; S2 on C10 axial; S15 on C14 equatorial | 11.4

O=S(=O)(c1ccnnn1)[C@H]1CCC[C@@H](SCc2ccc[nH]2)C1

1: O1-S2-C4-C5 -107°; O1-S2-C10-C11 63°; C13-C14-S15-C16 -170°; C14-S15-C16-C17 50°; S15-C16-C17-C18 -121°; S2 on C10 equatorial; S15 on C14 equatorial | 0.0
2: O1-S2-C4-C5 -94°; O1-S2-C10-C11 62°; C13-C14-S15-C16 -167°; C14-S15-C16-C17 -79°; S15-C16-C17-C18 -46°; S2 on C10 equatorial; S15 on C14 equatorial | 3.3
3: O1-S2-C4-C5 -25°; O1-S2-C10-C11 -49°; C13-C14-S15-C16 -66°; C14-S15-C16-C17 -52°; S15-C16-C17-C18 127°; S2 on C10 equatorial; S15 on C14 equatorial | 4.6
4: O1-S2-C4-C5 -106°; O1-S2-C10-C11 61°; C13-C14-S15-C16 -164°; C14-S15-C16-C17 -166°; S15-C16-C17-C18 -130°; S2 on C10 equatorial; S15 on C14 equatorial | 15.6
5: O1-S2-C4-C5 -106°; O1-S2-C10-C11 60°; C13-C14-S15-C16 -88°; C14-S15-C16-C17 55°; S15-C16-C17-C18 75°; S2 on C10 equatorial; S15 on C14 equatorial | 15.8

O=S(=O)(c1ccoc1)[C@@H]1C[C@H](C(F)F)C1

1: O1-S2-C4-C5 167°; O1-S2-C9-C10 42°; C10-C11-C12-F13 -173° | 0.0
2: O1-S2-C4-C5 35°; O1-S2-C9-C10 175°; C10-C11-C12-F13 -174° | 1.0
3: O1-S2-C4-C5 -161°; O1-S2-C9-C10 178°; C10-C11-C12-F13 -174° | 1.3
4: O1-S2-C4-C5 164°; O1-S2-C9-C10 -76°; C10-C11-C12-F13 71° | 1.7
5: O1-S2-C4-C5 31°; O1-S2-C9-C10 -62°; C10-C11-C12-F13 66° | 3.8